**Bond dissociation enthalpies, calculated (isolated molecules, 298.15 K, some bonds left out, ±0.6 kcal/mol)**

**CCOC1(Cl)CCC2(O)N([Si](C)(C)CBr)CN(C(N)=O)C12C**

bond: radicals formed; bond dissociation enthalpy (kcal/mol)
C-Br: [CH2][Si](C)(C)N1CN(C(N)=O)C2(C)C(Cl)(OCC)CCC12O + bromine atom, [Br]; 71.7
C-C: CCOC1(Cl)CCC2(O)[C]1N(C(N)=O)CN2[Si](C)(C)CBr + methyl radical, [CH3]; 81.7
C-Cl: CCO[C]1CCC2(O)N([Si](C)(C)CBr)CN(C(N)=O)C12C + chlorine atom, [Cl]; 83.6
C-O: CC[O] + CC12[C](Cl)CCC1(O)N([Si](C)(C)CBr)CN2C(N)=O; 88.5
C-N: CCOC1(Cl)CCC2(O)N([Si](C)(C)CBr)C[N]C12C + N[C]=O; 89.8
C-H: CCOC1(Cl)CCC2(O)N([Si](C)(C)CBr)[CH]N(C(N)=O)C12C + hydrogen atom, [H]; 90.4
C-Si: CCOC1(Cl)CCC2(O)N([Si](C)C)CN(C(N)=O)C12C + [CH2]Br; 92.2
C-Si: CCOC1(Cl)CCC2(O)N([Si](C)CBr)CN(C(N)=O)C12C + methyl radical, [CH3]; 92.6
C-C: methyl radical, [CH3] + [CH2]OC1(Cl)CCC2(O)N([Si](C)(C)CBr)CN(C(N)=O)C12C; 93.8
C-O: CCOC1(Cl)CC[C]2N([Si](C)(C)CBr)CN(C(N)=O)C21C + hydroxyl radical, [OH]; 96.3
C-H: CCOC1(Cl)CCC2(O)N([Si](C)(C)[CH]Br)CN(C(N)=O)C12C + hydrogen atom, [H]; 97.3
C-N: CCOC1(Cl)CCC2(O)N([Si](C)(C)CBr)CN([C]=O)C12C + amino radical, [NH2]; 97.9
C-H: CCOC1(Cl)C[CH]C2(O)N([Si](C)(C)CBr)CN(C(N)=O)C12C + hydrogen atom, [H]; 98.8
C-H: C[CH]OC1(Cl)CCC2(O)N([Si](C)(C)CBr)CN(C(N)=O)C12C + hydrogen atom, [H]; 99.0
N-Si: CCOC1(Cl)CCC2(O)[N]CN(C(N)=O)C21C + C[Si](C)CBr; 100.1
C-H: CCOC1(Cl)[CH]CC2(O)N([Si](C)(C)CBr)CN(C(N)=O)C12C + hydrogen atom, [H]; 101.4
C-H: [CH2][Si](C)(CBr)N1CN(C(N)=O)C2(C)C(Cl)(OCC)CCC12O + hydrogen atom, [H]; 102.0
C-H: [CH2]C12N(C(N)=O)CN([Si](C)(C)CBr)C1(O)CCC2(Cl)OCC + hydrogen atom, [H]; 102.2
C-H: [CH2]COC1(Cl)CCC2(O)N([Si](C)(C)CBr)CN(C(N)=O)C12C + hydrogen atom, [H]; 103.9
O-H: CCOC1(Cl)CCC2([O])N([Si](C)(C)CBr)CN(C(N)=O)C12C + hydrogen atom, [H]; 104.8
N-H: CCOC1(Cl)CCC2(O)N([Si](C)(C)CBr)CN(C([NH])=O)C12C + hydrogen atom, [H]; 110.7

**CC(=O)CC(O)C(F)F**

C-C: [CH2]C(C)=O + O[CH]C(F)F; 84.5
C-C: acetyl radical, C[C]=O + [CH2]C(O)C(F)F; 86.0
C-C: methyl radical, [CH3] + O=[C]CC(O)C(F)F; 86.9
C-C: CC(=O)C[CH]O + F[CH]F; 90.9
C-H: CC(=O)C[C](O)C(F)F + hydrogen atom, [H]; 93.6
C-H: CC(=O)[CH]C(O)C(F)F + hydrogen atom, [H]; 94.8
C-H: [CH2]C(=O)CC(O)C(F)F + hydrogen atom, [H]; 96.4
C-O: CC(=O)C[CH]C(F)F + hydroxyl radical, [OH]; 97.6
C-H: CC(=O)CC(O)[C](F)F + hydrogen atom, [H]; 103.3
O-H: CC(=O)CC([O])C(F)F + hydrogen atom, [H]; 109.9
C-F: CC(=O)CC(O)[CH]F + fluorine atom, [F]; 121.7

**phenoxycyclohexane, c1ccc(OC2CCCCC2)cc1**

C-O: phenoxy radical, [O]c1ccccc1 + [CH]1CCCCC1; 68.3
C-H: c1ccc(O[C]2CCCCC2)cc1 + hydrogen atom, [H]; 95.5
C-H: [CH]1CCCC(Oc2ccccc2)C1 + hydrogen atom, [H]; 98.7
C-H: [CH]1CCC(Oc2ccccc2)CC1 + hydrogen atom, [H]; 99.1
C-H: [CH]1CCCCC1Oc1ccccc1 + hydrogen atom, [H]; 99.4
C-O: phenyl radical, [c]1ccccc1 + [O]C1CCCCC1; 101.6
C-H: [c]1ccccc1OC1CCCCC1 + hydrogen atom, [H]; 111.9
C-H: [c]1cccc(OC2CCCCC2)c1 + hydrogen atom, [H]; 112.1
C-H: [c]1ccc(OC2CCCCC2)cc1 + hydrogen atom, [H]; 113.4

**C[Si](C)(C)C1C=COC=C1**

C-Si: C[Si](C)C + [CH]1C=COC=C1; 64.2
C-H: C[Si](C)(C)[C]1C=COC=C1 + hydrogen atom, [H]; 71.8
C-Si: methyl radical, [CH3] + C[Si](C)C1C=COC=C1; 92.4
C-H: [CH2][Si](C)(C)C1C=COC=C1 + hydrogen atom, [H]; 101.0
C-H: C[Si](C)(C)C1[C]=COC=C1 + hydrogen atom, [H]; 112.6
C-H: C[Si](C)(C)C1C=[C]OC=C1 + hydrogen atom, [H]; 113.0

**CC(=O)c1cnc(Cc2ccccc2)cn1**

C-H: CC(=O)c1cnc([CH]c2ccccc2)cn1 + hydrogen atom, [H]; 80.5
C-C: CC(=O)c1cn[c]cn1 + benzyl radical, [CH2]c1ccccc1; 88.4
C-C: methyl radical, [CH3] + O=[C]c1cnc(Cc2ccccc2)cn1; 88.4
C-C: [CH2]c1cnc(C(C)=O)cn1 + phenyl radical, [c]1ccccc1; 90.8
C-C: acetyl radical, C[C]=O + [c]1cnc(Cc2ccccc2)cn1; 93.7
C-H: [CH2]C(=O)c1cnc(Cc2ccccc2)cn1 + hydrogen atom, [H]; 95.8
C-H: CC(=O)c1cnc(Cc2ccccc2)[c]n1 + hydrogen atom, [H]; 107.3
C-H: CC(=O)c1[c]nc(Cc2ccccc2)cn1 + hydrogen atom, [H]; 108.9
C-H: CC(=O)c1cnc(Cc2[c]cccc2)cn1 + hydrogen atom, [H]; 112.5
C-H: CC(=O)c1cnc(Cc2c[c]ccc2)cn1 + hydrogen atom, [H]; 112.6
C-H: CC(=O)c1cnc(Cc2cc[c]cc2)cn1 + hydrogen atom, [H]; 113.0

**NC(CO)C(=O)NCCc1ccccc1**

C-C: [CH2]NC(=O)C(N)CO + benzyl radical, [CH2]c1ccccc1; 72.1
C-C: N[CH]C(=O)NCCc1ccccc1 + [CH2]O; 73.7
C-N: amino radical, [NH2] + O=C([CH]CO)NCCc1ccccc1; 84.7
C-C: N[CH]CO + O=[C]NCCc1ccccc1; 85.4
C-H: N[C](CO)C(=O)NCCc1ccccc1 + hydrogen atom, [H]; 87.6
C-H: NC(CO)C(=O)NC[CH]c1ccccc1 + hydrogen atom, [H]; 89.2
C-H: NC(CO)C(=O)N[CH]Cc1ccccc1 + hydrogen atom, [H]; 93.4
C-H: NC([CH]O)C(=O)NCCc1ccccc1 + hydrogen atom, [H]; 93.9
C-O: [CH2]C(N)C(=O)NCCc1ccccc1 + hydroxyl radical, [OH]; 97.5
N-H: [NH]C(CO)C(=O)NCCc1ccccc1 + hydrogen atom, [H]; 101.0
C-N: [NH]C(=O)C(N)CO + [CH2]Cc1ccccc1; 101.3
C-N: NC([C]=O)CO + [NH]CCc1ccccc1; 101.3
C-C: [CH2]CNC(=O)C(N)CO + phenyl radical, [c]1ccccc1; 104.8
O-H: NC(C[O])C(=O)NCCc1ccccc1 + hydrogen atom, [H]; 106.9
N-H: NC(CO)C(=O)[N]CCc1ccccc1 + hydrogen atom, [H]; 111.7
C-H: NC(CO)C(=O)NCCc1[c]cccc1 + hydrogen atom, [H]; 112.4
C-H: NC(CO)C(=O)NCCc1c[c]ccc1 + hydrogen atom, [H]; 112.5
C-H: NC(CO)C(=O)NCCc1cc[c]cc1 + hydrogen atom, [H]; 112.6

**CS(=O)(=O)CS(=O)(=O)NCBr**

C-Br: [CH2]NS(=O)(=O)CS(C)(=O)=O + bromine atom, [Br]; 66.9
C-S: C[S](=O)=O + [CH2]S(=O)(=O)NCBr; 72.0
C-S: methyl radical, [CH3] + O=[S](=O)CS(=O)(=O)NCBr; 75.5
C-S: [CH2]S(C)(=O)=O + O=[S](=O)NCBr; 76.4
N-S: CS(=O)(=O)C[S](=O)=O + [NH]CBr; 79.9
C-N: CS(=O)(=O)CS([NH])(=O)=O + [CH2]Br; 93.3
C-H: CS(=O)(=O)CS(=O)(=O)N[CH]Br + hydrogen atom, [H]; 97.9
C-H: CS(=O)(=O)[CH]S(=O)(=O)NCBr + hydrogen atom, [H]; 103.0
C-H: [CH2]S(=O)(=O)CS(=O)(=O)NCBr + hydrogen atom, [H]; 104.9
N-H: CS(=O)(=O)CS(=O)(=O)[N]CBr + hydrogen atom, [H]; 111.6

**CC(C)(CS)Cc1ccccc1**

C-C: C[C](C)CS + benzyl radical, [CH2]c1ccccc1; 74.0
C-S: [CH2]C(C)(C)Cc1ccccc1 + sulfanyl radical, [SH]; 76.1
C-C: C[C](C)Cc1ccccc1 + [CH2]S; 81.6
C-C: methyl radical, [CH3] + C[C](CS)Cc1ccccc1; 85.8
S-H: CC(C)(C[S])Cc1ccccc1 + hydrogen atom, [H]; 86.5
C-H: CC(C)([CH]c1ccccc1)CS + hydrogen atom, [H]; 92.3
C-H: CC(C)([CH]S)Cc1ccccc1 + hydrogen atom, [H]; 94.8
C-H: [CH2]C(C)(CS)Cc1ccccc1 + hydrogen atom, [H]; 102.3
C-C: [CH2]C(C)(C)CS + phenyl radical, [c]1ccccc1; 104.0
C-H: CC(C)(CS)Cc1[c]cccc1 + hydrogen atom, [H]; 112.2
C-H: CC(C)(CS)Cc1c[c]ccc1 + hydrogen atom, [H]; 112.4
C-H: CC(C)(CS)Cc1cc[c]cc1 + hydrogen atom, [H]; 112.9